Effects of one substituent, computed (gas phase, 298.15 K, ±0.4 kcal/mol):

**Bond dissociation enthalpy**

substituent: molecule, product, bond dissociation enthalpy (kcal/mol)
- bromo: NCCBr, N[CH]CBr + [H], 86.6
- methylsulfonyl: CS(=O)(=O)CCN, CS(=O)(=O)C[CH]N + [H], 88.4
- chloro: NCCCl, N[CH]CCl + [H], 89.6
- dimethylphosphino: CP(C)CCN, CP(C)C[CH]N + [H], 90.2
- dimethylamino: CN(C)CCN, CN(C)C[CH]N + [H], 90.4
- oxiranyl: NCCC1CO1, N[CH]CC1CO1 + [H], 90.5
- methoxymethyl: COCCCN, COCC[CH]N + [H], 90.7
- trimethylsilyl: C[Si](C)(C)CCN, C[Si](C)(C)C[CH]N + [H], 90.8
- amino: NCCN, N[CH]CN + [H], 90.8
- tert-butyl: CC(C)(C)CCN, CC(C)(C)C[CH]N + [H], 91.0
- silyl: NCC[SiH3], N[CH]C[SiH3] + [H], 91.1
- isopropenyl: C=C(C)CCN, C=C(C)C[CH]N + [H], 91.1
- vinyl: C=CCCN, C=CC[CH]N + [H], 91.6
- cyclopropyl: NCCC1CC1, N[CH]CC1CC1 + [H], 91.6
- carboxymethyl: NCCCC(=O)O, N[CH]CCC(=O)O + [H], 91.6
- H: ethylamine (CCN), C[CH]N + [H], 91.7
- 2-thienyl: NCCc1cccs1, N[CH]Cc1cccs1 + [H], 91.9
- cyclobutyl: NCCC1CCC1, N[CH]CC1CCC1 + [H], 91.9
- allyl: C=CCCCN, C=CCC[CH]N + [H], 92.0
- formyl: NCCC=O, N[CH]CC=O + [H], 92.0
- 4-chlorophenyl: NCCc1ccc(Cl)cc1, N[CH]Cc1ccc(Cl)cc1 + [H], 92.0
- 4-cyanophenyl: N#Cc1ccc(CCN)cc1, N#Cc1ccc(C[CH]N)cc1 + [H], 92.0
- chloromethyl: NCCCCl, N[CH]CCCl + [H], 92.0
- 4-nitrophenyl: NCCc1ccc([N+](=O)[O-])cc1, N[CH]Cc1ccc([N+](=O)[O-])cc1 + [H], 92.0
- 4-(trifluoromethyl)phenyl: NCCc1ccc(C(F)(F)F)cc1, N[CH]Cc1ccc(C(F)(F)F)cc1 + [H], 92.0
- 4-fluorophenyl: NCCc1ccc(F)cc1, N[CH]Cc1ccc(F)cc1 + [H], 92.0
- acetyl: CC(=O)CCN, CC(=O)C[CH]N + [H], 92.0
- 4-pyridyl: NCCc1ccncc1, N[CH]Cc1ccncc1 + [H], 92.1
- methoxy: COCCN, COC[CH]N + [H], 92.1
- phenoxy: NCCOc1ccccc1, N[CH]COc1ccccc1 + [H], 92.1
- methoxycarbonyl: COC(=O)CCN, COC(=O)C[CH]N + [H], 92.2
- carboxy: NCCC(=O)O, N[CH]CC(=O)O + [H], 92.2
- methyl: CCCN, CC[CH]N + [H], 92.3
- aminomethyl: NCCCN, N[CH]CCN + [H], 92.3
- cyano: N#CCCN, N#CC[CH]N + [H], 92.3
- carbamoyl: NCCC(N)=O, N[CH]CC(N)=O + [H], 92.4
- cyanomethyl: N#CCCCN, N#CCC[CH]N + [H], 92.5
- 2-furyl: NCCc1ccco1, N[CH]Cc1ccco1 + [H], 92.5
- dihydroxyboryl: NCCB(O)O, N[CH]CB(O)O + [H], 93.4
- hydroxymethyl: NCCCO, N[CH]CCO + [H], 93.7

**Proton affinity**

substituent: molecule, product, proton affinity (kcal/mol)
- nitro: CC(C)(C)C(O)C(=O)OC[N+](=O)[O-], CC(C)(C)C(O)C(=O)[OH+]C[N+](=O)[O-], 176.6
- cyano: CC(C)(C)C(O)C(=O)OCC#N, CC(C)(C)C(O)C(=O)[OH+]CC#N, 176.7
- trifluoromethyl: CC(C)(C)C(O)C(=O)OCC(F)(F)F, CC(C)(C)C(O)C(=O)[OH+]CC(F)(F)F, 180.2
- fluoro: CC(C)(C)C(O)C(=O)OCF, CC(C)(C)C(O)C(=O)[OH+]CF, 181.5
- bromo: CC(C)(C)C(O)C(=O)OCBr, CC(C)(C)C(O)C(=O)[OH+]CBr, 182.0
- chloro: CC(C)(C)C(O)C(=O)OCCl, CC(C)(C)C(O)C(=O)[OH+]CCl, 182.0
- methylsulfonyl: CC(C)(C)C(O)C(=O)OCS(C)(=O)=O, CC(C)(C)C(O)C(=O)[OH+]CS(C)(=O)=O, 183.5
- mercapto: CC(C)(C)C(O)C(=O)OCS, CC(C)(C)C(O)C(=O)[OH+]CS, 185.6
- H: COC(=O)C(O)C(C)(C)C, C[OH+]C(=O)C(O)C(C)(C)C, 185.9
- hydroxy: CC(C)(C)C(O)C(=O)OCO, CC(C)(C)C(O)C(=O)[OH+]CO, 186.4
- ethynyl: C#CCOC(=O)C(O)C(C)(C)C, C#CC[OH+]C(=O)C(O)C(C)(C)C, 187.0
- formyl: CC(C)(C)C(O)C(=O)OCC=O, CC(C)(C)C(O)C(=O)[OH+]CC=O, 187.4
- carboxy: CC(C)(C)C(O)C(=O)OCC(=O)O, CC(C)(C)C(O)C(=O)[OH+]CC(=O)O, 187.5
- vinyl: C=CCOC(=O)C(O)C(C)(C)C, C=CC[OH+]C(=O)C(O)C(C)(C)C, 189.8
- methyl: CCOC(=O)C(O)C(C)(C)C, CC[OH+]C(=O)C(O)C(C)(C)C, 189.9
- methylthio: CSCOC(=O)C(O)C(C)(C)C, CSC[OH+]C(=O)C(O)C(C)(C)C, 190.4
- methoxycarbonyl: COC(=O)COC(=O)C(O)C(C)(C)C, COC(=O)C[OH+]C(=O)C(O)C(C)(C)C, 190.6
- ethyl: CCCOC(=O)C(O)C(C)(C)C, CCC[OH+]C(=O)C(O)C(C)(C)C, 191.0
- acetoxy: CC(=O)OCOC(=O)C(O)C(C)(C)C, CC(=O)OC[OH+]C(=O)C(O)C(C)(C)C, 191.0
- tert-butyl: CC(C)(C)COC(=O)C(O)C(C)(C)C, CC(C)(C)C[OH+]C(=O)C(O)C(C)(C)C, 191.9
- isopropyl: CC(C)COC(=O)C(O)C(C)(C)C, CC(C)C[OH+]C(=O)C(O)C(C)(C)C, 191.9
- cyclopropyl: CC(C)(C)C(O)C(=O)OCC1CC1, CC(C)(C)C(O)C(=O)[OH+]CC1CC1, 192.4
- phenyl: CC(C)(C)C(O)C(=O)OCc1ccccc1, CC(C)(C)C(O)C(=O)[OH+]Cc1ccccc1, 192.6
- hydroxymethyl: CC(C)(C)C(O)C(=O)OCCO, CC(C)(C)C(O)C(=O)[OH+]CCO, 192.6
- acetyl: CC(=O)COC(=O)C(O)C(C)(C)C, CC(=O)C[OH+]C(=O)C(O)C(C)(C)C, 193.3
- benzyl: CC(C)(C)C(O)C(=O)OCCc1ccccc1, CC(C)(C)C(O)C(=O)[OH+]CCc1ccccc1, 195.2

- cyanomethyl: N#CCC(N)CCN, N#CCC([NH3+])CCN, 227.5
- 4-cyanophenyl: N#Cc1ccc(C(N)CCN)cc1, N#Cc1ccc(C([NH3+])CCN)cc1, 228.8
- acetoxy: CC(=O)OC(N)CCN, CC(=O)OC([NH3+])CCN, 229.6
- phenoxy: NCCC(N)Oc1ccccc1, NCCC([NH3+])Oc1ccccc1, 229.7
- methoxy: COC(N)CCN, COC([NH3+])CCN, 231.9
- chloromethyl: NCCC(N)CCl, NCCC([NH3+])CCl, 232.3
- fluoromethyl: NCCC(N)CF, NCCC([NH3+])CF, 232.3
- carbamoyl: NCCC(N)C(N)=O, NCCC([NH3+])C(N)=O, 233.4
- H: NCCCN, NCCC[NH3+], 233.9
- acetyl: CC(=O)C(N)CCN, CC(=O)C([NH3+])CCN, 235.0
- hydroxymethyl: NCCC(N)CO, NCCC([NH3+])CO, 236.8
- methoxymethyl: COCC(N)CCN, COCC([NH3+])CCN, 239.3
- 2-oxopropyl: CC(=O)CC(N)CCN, CC(=O)CC([NH3+])CCN, 241.2